# Conformers (calculated, isolated molecules, atoms numbered as in the SMILES, hydrogens last, ±0.1 kcal/mol)

## C[C@@H](C#N)[C@@]1(/C=N\O)c2nnoc2[C@@H](C(=O)N/C=N/O)S[C@@H]1C#N

conformer  shape                                                                                              energy above the lowest (kcal/mol)
1          C1-C2-C5-C6 -62°; C2-C5-C6-N7 156°; C6-N7-O8-H30 178°; C13-C14-C15-O16 35°; C14-C15-N17-C18 -177°  0.00
2          C1-C2-C5-C6 41°; C2-C5-C6-N7 57°; C6-N7-O8-H30 178°; C13-C14-C15-O16 23°; C14-C15-N17-C18 -5°      0.60
3          C1-C2-C5-C6 -61°; C2-C5-C6-N7 174°; C6-N7-O8-H30 178°; C13-C14-C15-O16 39°; C14-C15-N17-C18 -175°  2.11

## C[C@@H](C#N)[C@@]1(/C=N\O)c2nnoc2[C@H](C(=O)N/C=N/O)S[C@H]1C#N

conformer  shape                                                                                                                                energy above the lowest (kcal/mol)
1          C1-C2-C5-C6 -54°; C2-C5-C6-N7 102°; C6-N7-O8-H30 167°; C13-C14-C15-O16 156°; C14-C15-N17-C18 -172°; hydrogen bond N17-H···O8 1.96 Å  0.00
2          C1-C2-C5-C6 -79°; C2-C5-C6-N7 175°; C6-N7-O8-H30 176°; C13-C14-C15-O16 151°; C14-C15-N17-C18 -176°; hydrogen bond N17-H···O8 1.96 Å  1.70
3          C1-C2-C5-C6 -33°; C2-C5-C6-N7 -65°; C6-N7-O8-H30 178°; C13-C14-C15-O16 103°; C14-C15-N17-C18 178°                                    3.72
4          C1-C2-C5-C6 180°; C2-C5-C6-N7 173°; C6-N7-O8-H30 179°; C13-C14-C15-O16 -55°; C14-C15-N17-C18 178°                                    5.13

## C#Cn1nc(C(=O)OC)c(CCNc2nc(Cl)no2)c1N

conformer  shape                                                                                                                               energy above the lowest (kcal/mol)
1          N4-C5-C6-O7 154°; C5-C6-O8-C9 176°; C5-C10-C11-C12 98°; C10-C11-C12-N13 -41°; C11-C12-N13-C14 88°; hydrogen bond N13-H···O7 2.19 Å  0.00
2          N4-C5-C6-O7 168°; C5-C6-O8-C9 176°; C5-C10-C11-C12 92°; C10-C11-C12-N13 -50°; C11-C12-N13-C14 83°; hydrogen bond N13-H···O7 2.16 Å  1.51
3          N4-C5-C6-O7 171°; C5-C6-O8-C9 179°; C5-C10-C11-C12 81°; C10-C11-C12-N13 50°; C11-C12-N13-C14 63°                                    1.59
4          N4-C5-C6-O7 171°; C5-C6-O8-C9 180°; C5-C10-C11-C12 73°; C10-C11-C12-N13 41°; C11-C12-N13-C14 56°                                    2.13

## COCC[C@@H](CO)CCl

conformer  shape                                                                                                                     energy above the lowest (kcal/mol)
1          C1-O2-C3-C4 -177°; O2-C3-C4-C5 -77°; C3-C4-C5-C6 71°; C4-C5-C6-O7 -74°; C5-C6-O7-H20 64°; hydrogen bond O7-H···O2 1.81 Å  0.00
2          C1-O2-C3-C4 -176°; O2-C3-C4-C5 77°; C3-C4-C5-C6 -41°; C4-C5-C6-O7 -59°; C5-C6-O7-H20 76°; hydrogen bond O7-H···O2 1.93 Å  1.18
3          C1-O2-C3-C4 -177°; O2-C3-C4-C5 -52°; C3-C4-C5-C6 180°; C4-C5-C6-O7 51°; C5-C6-O7-H20 57°                                  1.22
4          C1-O2-C3-C4 -178°; O2-C3-C4-C5 -53°; C3-C4-C5-C6 -178°; C4-C5-C6-O7 69°; C5-C6-O7-H20 85°                                 1.41
5          C1-O2-C3-C4 -179°; O2-C3-C4-C5 -53°; C3-C4-C5-C6 177°; C4-C5-C6-O7 62°; C5-C6-O7-H20 170°                                 1.60

## C#C[C@@H](O)c1c(Cl)cccc1CN

conformer  shape                                                                                                            energy above the lowest (kcal/mol)
1          C2-C3-O4-H16 75°; C2-C3-C5-C6 120°; C10-C11-C12-N13 108°; C11-C12-N13-H22 180°; hydrogen bond O4-H···N13 1.84 Å  0.00
2          C2-C3-O4-H16 -50°; C2-C3-C5-C6 111°; C10-C11-C12-N13 86°; C11-C12-N13-H22 -56°; hydrogen bond N13-H···O4 2.26 Å  3.71
3          C2-C3-O4-H16 60°; C2-C3-C5-C6 -69°; C10-C11-C12-N13 99°; C11-C12-N13-H22 56°                                     4.98
4          C2-C3-O4-H16 61°; C2-C3-C5-C6 -66°; C10-C11-C12-N13 -6°; C11-C12-N13-H22 171°                                    5.09
5          C2-C3-O4-H16 -165°; C2-C3-C5-C6 113°; C10-C11-C12-N13 79°; C11-C12-N13-H22 76°                                   5.39

## O=S(=O)(Nc1ccccc1)c1cncs1

conformer  shape                                                     energy above the lowest (kcal/mol)
1          O1-S2-N4-C5 -59°; S2-N4-C5-C6 -115°; O1-S2-C11-C12 -150°  0.00
2          O1-S2-N4-C5 60°; S2-N4-C5-C6 116°; O1-S2-C11-C12 -21°     0.13
3          O1-S2-N4-C5 -61°; S2-N4-C5-C6 62°; O1-S2-C11-C12 20°      0.13
4          O1-S2-N4-C5 166°; S2-N4-C5-C6 93°; O1-S2-C11-C12 -142°    2.57